**Bond strengths (computed, gas phase, 298.15 K, ±0.5 kcal/mol)**

N#CCNc1cccc(F)c1

bond: radicals formed, bond dissociation enthalpy (kcal/mol)
C-C: [C]#N + [CH2]Nc1cccc(F)c1, 108.2
C-N: [CH2]C#N + [NH]c1cccc(F)c1, 63.8
C-N: N#CC[NH] + Fc1c[c]ccc1, 101.4
C-F: N#CCNc1c[c]ccc1 + [F] (fluorine atom), 126.5
C-H: N#C[CH]Nc1cccc(F)c1 + [H] (hydrogen atom), 81.8
N-H: N#CC[N]c1cccc(F)c1 + [H] (hydrogen atom), 89.6
C-H: N#CCNc1[c]ccc(F)c1 + [H] (hydrogen atom), 114.1
C-H: N#CCNc1c[c]cc(F)c1 + [H] (hydrogen atom), 113.1
C-H: N#CCNc1cc[c]c(F)c1 + [H] (hydrogen atom), 116.4
C-H: N#CCNc1[c]c(F)ccc1 + [H] (hydrogen atom), 115.2

N#Cc1cccc(NCBr)c1

C-C: [C]#N + BrCNc1c[c]ccc1, 133.5
C-N: N#Cc1c[c]ccc1 + [NH]CBr, 104.1
C-N: N#Cc1cccc([NH])c1 + [CH2]Br, 77.7
C-Br: [CH2]Nc1cccc(C#N)c1 + [Br] (bromine atom), 64.8
C-H: N#Cc1[c]ccc(NCBr)c1 + [H] (hydrogen atom), 115.6
C-H: N#Cc1c[c]cc(NCBr)c1 + [H] (hydrogen atom), 113.4
C-H: N#Cc1cc[c]c(NCBr)c1 + [H] (hydrogen atom), 113.3
N-H: N#Cc1cccc([N]CBr)c1 + [H] (hydrogen atom), 93.3
C-H: N#Cc1cccc(N[CH]Br)c1 + [H] (hydrogen atom), 96.4
C-H: N#Cc1[c]c(NCBr)ccc1 + [H] (hydrogen atom), 114.8

N#Cc1cccc(NCC(F)(F)F)c1

C-C: [C]#N + FC(F)(F)CNc1c[c]ccc1, 133.7
C-N: N#Cc1c[c]ccc1 + [NH]CC(F)(F)F, 101.4
C-N: N#Cc1cccc([NH])c1 + [CH2]C(F)(F)F, 75.3
C-C: [CH2]Nc1cccc(C#N)c1 + F[C](F)F, 89.6
C-F: N#Cc1cccc(NC[C](F)F)c1 + [F] (fluorine atom), 127.2
C-H: N#Cc1[c]ccc(NCC(F)(F)F)c1 + [H] (hydrogen atom), 115.7
C-H: N#Cc1c[c]cc(NCC(F)(F)F)c1 + [H] (hydrogen atom), 113.3
C-H: N#Cc1cc[c]c(NCC(F)(F)F)c1 + [H] (hydrogen atom), 112.5
N-H: N#Cc1cccc([N]CC(F)(F)F)c1 + [H] (hydrogen atom), 89.7
C-H: N#Cc1cccc(N[CH]C(F)(F)F)c1 + [H] (hydrogen atom), 91.1
C-H: N#Cc1[c]c(NCC(F)(F)F)ccc1 + [H] (hydrogen atom), 113.9

N#Cc1cccc(NCC2CC2)c1

C-C: [C]#N + [c]1cccc(NCC2CC2)c1, 134.4
C-N: N#Cc1c[c]ccc1 + [NH]CC1CC1, 102.6
C-N: N#Cc1cccc([NH])c1 + [CH2]C1CC1, 73.5
C-C: [CH2]Nc1cccc(C#N)c1 + [CH]1CC1, 91.1
C-H: N#Cc1[c]ccc(NCC2CC2)c1 + [H] (hydrogen atom), 115.5
C-H: N#Cc1c[c]cc(NCC2CC2)c1 + [H] (hydrogen atom), 113.0
C-H: N#Cc1cc[c]c(NCC2CC2)c1 + [H] (hydrogen atom), 113.1
N-H: N#Cc1cccc([N]CC2CC2)c1 + [H] (hydrogen atom), 90.7
C-H: N#Cc1cccc(N[CH]C2CC2)c1 + [H] (hydrogen atom), 90.8
C-H: N#Cc1cccc(NC[C]2CC2)c1 + [H] (hydrogen atom), 107.4
C-H: N#Cc1cccc(NCC2[CH]C2)c1 + [H] (hydrogen atom), 109.2
C-H: N#Cc1[c]c(NCC2CC2)ccc1 + [H] (hydrogen atom), 114.4

N#Cc1cccc(NCCN)c1

C-C: [C]#N + NCCNc1c[c]ccc1, 134.6
C-N: N#Cc1c[c]ccc1 + [NH]CCN, 103.2
C-N: N#Cc1cccc([NH])c1 + [CH2]CN, 78.2
C-C: [CH2]Nc1cccc(C#N)c1 + [CH2]N, 76.5
C-N: [CH2]CNc1cccc(C#N)c1 + [NH2] (amino radical), 88.4
C-H: N#Cc1[c]ccc(NCCN)c1 + [H] (hydrogen atom), 115.5
C-H: N#Cc1c[c]cc(NCCN)c1 + [H] (hydrogen atom), 113.0
C-H: N#Cc1cc[c]c(NCCN)c1 + [H] (hydrogen atom), 113.6
N-H: N#Cc1cccc([N]CCN)c1 + [H] (hydrogen atom), 91.2
C-H: N#Cc1cccc(N[CH]CN)c1 + [H] (hydrogen atom), 90.6
C-H: N#Cc1cccc(NC[CH]N)c1 + [H] (hydrogen atom), 92.8
N-H: N#Cc1cccc(NCC[NH])c1 + [H] (hydrogen atom), 100.6
C-H: N#Cc1[c]c(NCCN)ccc1 + [H] (hydrogen atom), 114.4

N#Cc1cccc(NCCO)c1

C-C: [C]#N + OCCNc1c[c]ccc1, 134.4
C-N: N#Cc1c[c]ccc1 + [NH]CCO, 101.5
C-N: N#Cc1cccc([NH])c1 + [CH2]CO, 76.9
C-C: [CH2]Nc1cccc(C#N)c1 + [CH2]O, 79.6
C-O: [CH2]CNc1cccc(C#N)c1 + [OH] (hydroxyl radical), 95.7
C-H: N#Cc1[c]ccc(NCCO)c1 + [H] (hydrogen atom), 115.5
C-H: N#Cc1c[c]cc(NCCO)c1 + [H] (hydrogen atom), 113.0
C-H: N#Cc1cc[c]c(NCCO)c1 + [H] (hydrogen atom), 113.0
N-H: N#Cc1cccc([N]CCO)c1 + [H] (hydrogen atom), 89.5
C-H: N#Cc1cccc(N[CH]CO)c1 + [H] (hydrogen atom), 90.7
C-H: N#Cc1cccc(NC[CH]O)c1 + [H] (hydrogen atom), 94.7
O-H: N#Cc1cccc(NCC[O])c1 + [H] (hydrogen atom), 105.9
C-H: N#Cc1[c]c(NCCO)ccc1 + [H] (hydrogen atom), 114.3